**Heats of reaction, calculated (gas phase, 298.15 K, ±0.7 kcal/mol)**

reaction                                                                                                 type                                reaction enthalpy (kcal/mol)  Gibbs energy of reaction (kcal/mol)
COC(=O)C1CCN(C)CC1 + chlorine, ClCl -> COC(=O)C1CCN(C)CC1Cl + hydrogen chloride, Cl                      chlorination of a saturated carbon  -34.4                         -33.7
COC(=O)C1CCN(C)CC1 + chlorine, ClCl -> COC(=O)C1(Cl)CCN(C)CC1 + hydrogen chloride, Cl                    chlorination of a saturated carbon  -32.3                         -31.4
COC(=O)C1CCN(CO)CC1 + chlorine, ClCl -> O=C(OCCl)C1CCN(CO)CC1 + hydrogen chloride, Cl                    chlorination of a saturated carbon  -26.9                         -26.3
COC(=O)C1CCN(CO)CC1 + chlorine, ClCl -> COC(=O)C1CCN(CO)C(Cl)C1 + hydrogen chloride, Cl                  chlorination of a saturated carbon  -37.7                         -36.7
COC(=O)C1CCN(Cl)CC1 + chlorine, ClCl -> COC(=O)C1CCN(Cl)C(Cl)C1 + hydrogen chloride, Cl                  chlorination of a saturated carbon  -32.8                         -32.0
COC(=O)C1CCN(Cl)CC1 + chlorine, ClCl -> COC(=O)C1(Cl)CCN(Cl)CC1 + hydrogen chloride, Cl                  chlorination of a saturated carbon  -28.7                         -27.7
COC(=O)C1CCN(F)CC1 + water, O -> methanol, CO + O=C(O)C1CCN(F)CC1                                        hydrolysis of the C(=O)-O bond      4.8                           3.3
COC(=O)C1CCN(F)CC1 + chlorine, ClCl -> COC(=O)C1CCN(F)C(Cl)C1 + hydrogen chloride, Cl                    chlorination of a saturated carbon  -32.0                         -31.6
COC(=O)C1CCN(N(C)C)CC1 + chlorine, ClCl -> CN(C)N1CCC(C(=O)OCCl)CC1 + hydrogen chloride, Cl              chlorination of a saturated carbon  -22.6                         -22.1
COC(=O)C1CCN(O)CC1 + chlorine, ClCl -> O=C(OCCl)C1CCN(O)CC1 + hydrogen chloride, Cl                      chlorination of a saturated carbon  -26.8                         -26.3
COC(=O)C1CCN(O)CC1 + chlorine, ClCl -> COC(=O)C1CCN(O)C(Cl)C1 + hydrogen chloride, Cl                    chlorination of a saturated carbon  -33.1                         -32.3
COC(=O)C1CCN(S(C)(=O)=O)CC1 + chlorine, ClCl -> COC(=O)C1(Cl)CCN(S(C)(=O)=O)CC1 + hydrogen chloride, Cl  chlorination of a saturated carbon  -28.7                         -27.9
COC(=O)C1CCN(S(C)(=O)=O)CC1 + methane, C -> CC1CCN(S(C)(=O)=O)CC1 + methyl formate, COC=O                exchange of groups with methane     8.0                           5.6
COC(=O)C1CCN(SC)CC1 + methane, C -> methyl formate, COC=O + CSN1CCC(C)CC1                                exchange of groups with methane     8.4                           6.4
COC(=O)C1CCN(SC)CC1 + chlorine, ClCl -> COC(=O)C1CCN(SC)CC1Cl + hydrogen chloride, Cl                    chlorination of a saturated carbon  -30.9                         -30.2